Bond lengths and angles of CC(=O)N[C@H]1CCCC[C@H]1Cc1ccccc1 (calculated, gas phase, atoms numbered as in the SMILES, hydrogens last)

bond,length (Å)
C1-C2,1.509
C2=O3,1.221
C2-N4,1.360
N4-C5,1.451
C5-C6,1.522
C6-C7,1.527
C7-C8,1.525
C8-C9,1.527
C9-C10,1.533
C10-C11,1.537
C11-C12,1.507
C12:C13,1.394
C13:C14,1.393
C14:C15,1.389
C15:C16,1.392
C16:C17,1.389
C10-C5,1.539
C17:C12,1.397

angle,value (degrees)
C1-C2-O3,122.0
C1-C2-N4,115.6
O3-C2-N4,122.4
C2-N4-C5,121.0
N4-C5-C6,110.4
N4-C5-C10,113.6
C6-C5-C10,112.2
C5-C6-C7,110.5
C6-C7-C8,111.7
C7-C8-C9,110.9
C8-C9-C10,112.3
C9-C10-C11,110.5
C9-C10-C5,108.0
C11-C10-C5,115.1